Calculated acidities (isolated molecules, 298.15 K, ±0.02 eV)

NC(=O)C=CC(=O)OCc1ccc([N+](=O)[O-])cc1:

| ion formed | atom | deprotonation enthalpy (eV) |
| --- | --- | --- |
| [NH-]C(=O)C=CC(=O)OCc1ccc([N+](=O)[O-])cc1 | N | 15.011 |

NCCOC(=O)C=CCF:

| ion formed | atom | deprotonation enthalpy (eV) |
| --- | --- | --- |
| [NH-]CCOC(=O)C=CCF | N | 16.859 |

O=C(C=CB(O)O)OCCO:

| ion formed | atom | deprotonation enthalpy (eV) |
| --- | --- | --- |
| O=C(C=CB([O-])O)OCCO | O | 15.271 |

O=C(C=CCCl)OCCCO:

| ion formed | atom | deprotonation enthalpy (eV) |
| --- | --- | --- |
| O=C(C=CCCl)OCCC[O-] | O | 16.122 |